## Geometry and vibrations, calculated (isolated molecules, Å, at the energy minimum)

### Cl[C@@H]1CCO[C@@H](/N=C/N2CCCC2)SC1, C10H17ClN2OS

32
C10H17ClN2OS
Cl 6.00 1.05 -0.47
C 4.28 0.52 -0.27
C 3.71 0.28 -1.65
C 2.22 -0.03 -1.67
O 1.48 1.15 -1.36
C 0.85 1.17 -0.12
N -0.16 0.17 -0.00
C -1.30 0.59 0.42
N -2.35 -0.22 0.60
C -3.68 0.21 1.01
C -4.55 -0.97 0.60
C -3.62 -2.16 0.82
C -2.27 -1.65 0.33
S 2.03 0.89 1.27
C 3.56 1.56 0.58
H 4.34 -0.41 0.29
H 4.25 -0.54 -2.12
H 3.87 1.17 -2.26
H 1.95 -0.83 -0.98
H 1.92 -0.33 -2.67
H 0.46 2.19 -0.03
H -1.50 1.65 0.65
H -3.72 0.37 2.09
H -3.95 1.14 0.52
H -5.47 -1.02 1.18
H -4.81 -0.88 -0.45
H -3.95 -3.06 0.29
H -3.57 -2.40 1.88
H -1.42 -2.09 0.84
H -2.14 -1.82 -0.74
H 4.17 1.82 1.43
H 3.35 2.46 0.00

Frequencies (harmonic, cm-1): 21, 32, 34, 73, 101, 141, 153, 196, 208, 238, 256, 261, 288, 339, 357, 378, 392, 400, 497, 502, 570, 640, 716, 735, 782, 792, 819, 832, 845, 891, 898, 931, 937, 946, 961, 985, 994, 1039, 1049, 1076, 1098, 1131, 1154, 1160, 1188, 1195, 1202, 1229, 1241, 1257, 1265, 1272, 1283, 1300, 1310, 1327, 1353, 1355, 1370, 1372, 1389, 1400, 1404, 1416, 1456, 1473, 1483, 1497, 1504, 1510, 1527, 1538, 1697, 3016, 3017, 3033, 3047, 3047, 3057, 3061, 3062, 3070, 3090, 3091, 3098, 3106, 3116, 3122, 3130, 3132
Zero-point energy: 170.1 kcal/mol
Entropy at 298.15 K (vibrations below 60 cm^-1 counted as 60): 518.9 J/(mol K)
Rotational constants (GHz): 1.608, 0.168, 0.163

### Cl[C@@H]1CCOC[C@H]1OCC1CCCC1, C11H19ClO2

33
C11H19ClO2
Cl 1.52 -2.52 -0.66
C -0.25 -2.22 -0.63
C -0.98 -3.26 -1.45
C -2.46 -2.92 -1.50
O -2.66 -1.62 -2.04
C -2.06 -0.64 -1.21
C -0.55 -0.83 -1.13
O -0.00 0.11 -0.24
C 0.51 1.28 -0.87
C 1.15 2.15 0.19
C 0.17 2.53 1.33
C 0.64 1.73 2.54
C 2.16 1.72 2.38
C 2.34 1.45 0.88
H -0.53 -2.28 0.42
H -0.84 -4.25 -1.02
H -0.58 -3.27 -2.46
H -3.00 -3.60 -2.16
H -2.90 -2.97 -0.50
H -2.47 -0.69 -0.20
H -2.30 0.33 -1.64
H -0.11 -0.71 -2.13
H -0.29 1.82 -1.38
H 1.26 0.99 -1.62
H 1.49 3.06 -0.32
H 0.24 3.59 1.54
H -0.87 2.31 1.06
H 0.26 0.70 2.47
H 0.31 2.15 3.49
H 2.56 2.70 2.64
H 2.66 0.98 3.01
H 2.28 0.38 0.70
H 3.30 1.80 0.50

Frequencies (harmonic, cm-1): 10, 31, 45, 84, 108, 143, 183, 214, 236, 266, 319, 350, 363, 410, 422, 443, 478, 534, 571, 608, 672, 778, 789, 843, 853, 870, 907, 915, 926, 943, 954, 991, 997, 1016, 1021, 1039, 1052, 1089, 1103, 1131, 1147, 1149, 1165, 1181, 1193, 1204, 1213, 1241, 1259, 1262, 1278, 1280, 1317, 1319, 1324, 1328, 1342, 1343, 1352, 1358, 1375, 1378, 1389, 1399, 1414, 1443, 1488, 1490, 1495, 1496, 1501, 1512, 1516, 1520, 2981, 2986, 2992, 3022, 3023, 3034, 3041, 3050, 3053, 3055, 3057, 3081, 3093, 3097, 3104, 3110, 3112, 3113, 3118
Zero-point energy: 183.7 kcal/mol
Entropy at 298.15 K (vibrations below 60 cm^-1 counted as 60): 491.2 J/(mol K)
Rotational constants (GHz): 1.017, 0.349, 0.294

### Cl[C@@H]1CCOC[C@@H]1Oc1ccc(Oc2cnn[nH]2)cc1, C13H14ClN3O3

34
C13H14ClN3O3
Cl 1.92 -2.96 -0.16
C 2.36 -1.43 0.66
C 3.72 -1.56 1.33
C 3.64 -2.46 2.55
O 2.67 -1.99 3.46
C 1.38 -2.02 2.89
C 1.31 -1.07 1.71
O -0.02 -1.14 1.22
C -0.40 -0.29 0.23
C 0.21 0.93 -0.04
C -0.31 1.75 -1.05
C -1.41 1.34 -1.77
O -1.86 2.15 -2.81
C -3.11 2.61 -2.67
C -4.07 2.59 -1.69
N -5.16 3.27 -2.15
N -4.92 3.70 -3.36
N -3.67 3.30 -3.68
C -2.02 0.11 -1.51
C -1.51 -0.70 -0.51
H 2.38 -0.69 -0.14
H 4.45 -1.93 0.61
H 4.04 -0.56 1.65
H 4.59 -2.47 3.08
H 3.40 -3.49 2.24
H 0.68 -1.69 3.66
H 1.11 -3.03 2.57
H 1.54 -0.06 2.07
H 1.06 1.27 0.52
H 0.15 2.70 -1.27
H -4.04 2.15 -0.71
H -3.28 3.53 -4.58
H -2.87 -0.20 -2.10
H -1.96 -1.65 -0.29

Frequencies (harmonic, cm-1): 10, 26, 37, 42, 57, 87, 130, 154, 196, 217, 244, 276, 304, 330, 351, 375, 397, 425, 427, 482, 502, 533, 533, 568, 593, 615, 649, 681, 699, 716, 745, 749, 805, 808, 820, 826, 858, 872, 890, 948, 953, 972, 984, 998, 1028, 1030, 1048, 1066, 1069, 1106, 1119, 1121, 1123, 1152, 1167, 1179, 1228, 1243, 1248, 1256, 1274, 1280, 1321, 1323, 1331, 1338, 1344, 1349, 1369, 1386, 1389, 1409, 1430, 1450, 1472, 1484, 1504, 1515, 1544, 1631, 1640, 1662, 3018, 3022, 3032, 3043, 3107, 3112, 3122, 3131, 3201, 3203, 3216, 3217, 3294, 3671
Zero-point energy: 167.1 kcal/mol
Entropy at 298.15 K (vibrations below 60 cm^-1 counted as 60): 555.9 J/(mol K)
Rotational constants (GHz): 1.098, 0.111, 0.109

### Cl[C@@H]1CCSCN[C@@H]1Cl, C5H9Cl2NS

18
C5H9Cl2NS
Cl -1.23 0.36 2.81
C -0.25 0.04 1.35
C 0.28 1.38 0.86
C 1.00 1.35 -0.49
S 1.92 -0.16 -0.84
C 0.55 -1.16 -1.44
N -0.30 -1.70 -0.40
C -1.08 -0.83 0.39
Cl -2.23 0.24 -0.58
H 0.57 -0.59 1.68
H -0.56 2.08 0.80
H 0.95 1.75 1.63
H 1.71 2.17 -0.54
H 0.29 1.49 -1.31
H -0.01 -0.55 -2.16
H 1.00 -2.00 -1.97
H -0.88 -2.44 -0.77
H -1.75 -1.43 0.99

Frequencies (harmonic, cm-1): 96, 115, 166, 205, 240, 270, 300, 341, 418, 452, 498, 538, 644, 689, 712, 742, 796, 855, 900, 960, 987, 1015, 1051, 1149, 1175, 1212, 1228, 1266, 1274, 1282, 1309, 1325, 1367, 1389, 1411, 1465, 1481, 1490, 1512, 3016, 3060, 3066, 3104, 3118, 3121, 3128, 3146, 3548
Zero-point energy: 89.5 kcal/mol
Entropy at 298.15 K (vibrations below 60 cm^-1 counted as 60): 397.0 J/(mol K)
Rotational constants (GHz): 1.350, 0.795, 0.654

### Cl[C@@H]1CCSCN[C@H]1Cl, C5H9Cl2NS

18
C5H9Cl2NS
Cl 0.31 0.39 -2.97
C -0.05 0.08 -1.24
C -0.21 1.40 -0.49
C -1.22 1.32 0.65
S -0.69 0.51 2.17
C -0.02 -1.03 1.49
N 1.16 -0.81 0.69
C 1.06 -0.84 -0.71
Cl 0.72 -2.53 -1.38
H -0.99 -0.46 -1.25
H 0.76 1.75 -0.14
H -0.59 2.13 -1.21
H -2.14 0.84 0.29
H -1.49 2.33 0.96
H 0.21 -1.65 2.35
H -0.80 -1.54 0.91
H 1.97 -1.31 1.03
H 2.01 -0.57 -1.15

Frequencies (harmonic, cm-1): 67, 111, 170, 207, 240, 255, 292, 351, 382, 399, 468, 534, 594, 665, 689, 744, 781, 854, 912, 946, 990, 1032, 1057, 1122, 1166, 1211, 1226, 1258, 1277, 1289, 1309, 1328, 1356, 1381, 1412, 1471, 1477, 1480, 1509, 3040, 3046, 3061, 3097, 3105, 3118, 3127, 3140, 3610
Zero-point energy: 89.1 kcal/mol
Entropy at 298.15 K (vibrations below 60 cm^-1 counted as 60): 403.6 J/(mol K)
Rotational constants (GHz): 1.391, 0.756, 0.530

### Cl[C@@H]1CCc2cn[nH]c2O1, C6H7ClN2O

17
C6H7ClN2O
Cl 1.73 -1.92 -0.97
C 1.77 -0.19 -0.46
C 1.41 -0.07 1.01
C -0.01 -0.56 1.31
C -0.90 -0.01 0.23
C -2.29 0.17 0.05
N -2.57 0.73 -1.12
N -1.37 0.91 -1.71
C -0.37 0.48 -0.93
O 0.93 0.57 -1.30
H 2.78 0.15 -0.67
H 2.15 -0.62 1.59
H 1.49 0.99 1.26
H -0.04 -1.65 1.32
H -0.32 -0.22 2.29
H -3.09 -0.07 0.73
H -1.31 1.32 -2.63

Frequencies (harmonic, cm-1): 72, 154, 249, 277, 339, 402, 408, 457, 492, 593, 662, 674, 691, 714, 786, 875, 888, 930, 957, 1007, 1045, 1100, 1110, 1188, 1211, 1229, 1255, 1291, 1328, 1340, 1370, 1387, 1418, 1459, 1477, 1500, 1579, 1662, 3048, 3052, 3096, 3120, 3157, 3248, 3692
Zero-point energy: 82.9 kcal/mol
Entropy at 298.15 K (vibrations below 60 cm^-1 counted as 60): 370.1 J/(mol K)
Rotational constants (GHz): 2.262, 0.912, 0.808